Bonds broken and formed, computed (gas phase, 298.15 K, bond dissociation enthalpies in kcal/mol, ±0.5 kcal/mol)

NC(=O)CC(=O)CO + Cl (hydrogen chloride) → OCCl + NC(=O)CC=O
Broken: C-C in NC(=O)CC(=O)CO 83.6, Cl-H in Cl (hydrogen chloride) 103.0
Formed: C-Cl in OCCl 83.2, C-H in NC(=O)CC=O 90.2
ΔH = 186.6 - 173.4 = 13.2 kcal/mol